Bond strengths of NC(=O)CNC(=O)OCc1ccccc1, calculated (isolated molecules, 298.15 K, from a machine-learned potential, ±3 kJ/mol):

bond: radicals formed; bond dissociation enthalpy (kJ/mol)
C-O: NC(=O)CNC([O])=O + [CH2]c1ccccc1; 325
C-C: N[C]=O + [CH2]NC(=O)OCc1ccccc1; 345
C-H: NC(=O)[CH]NC(=O)OCc1ccccc1 + [H]; 356
C-H: NC(=O)CNC(=O)O[CH]c1ccccc1 + [H]; 363
C-N: [CH2]C(N)=O + [NH]C(=O)OCc1ccccc1; 395
C-O: NC(=O)CN[C]=O + [O]Cc1ccccc1; 420
C-N: [NH]CC(N)=O + O=[C]OCc1ccccc1; 421
C-N: [NH2] + O=[C]CNC(=O)OCc1ccccc1; 423
C-C: [CH2]OC(=O)NCC(N)=O + [c]1ccccc1; 428
N-H: NC(=O)C[N]C(=O)OCc1ccccc1 + [H]; 456
C-H: NC(=O)CNC(=O)OCc1c[c]ccc1 + [H]; 472
C-H: NC(=O)CNC(=O)OCc1cc[c]cc1 + [H]; 472
C-H: NC(=O)CNC(=O)OCc1[c]cccc1 + [H]; 472
N-H: [NH]C(=O)CNC(=O)OCc1ccccc1 + [H]; 477